**Computed bonds broken and formed (gas phase, 298.15 K, bond dissociation enthalpies in kJ/mol, ±1.9 kJ/mol)**

C=CCC=NCC + N -> CCN=CCN + C=C; broken C-C in C=CCC=NCC 373, N-H in N 449; formed C-N in CCN=CCN 314, C-H in C=C 462; ΔH 822 - 776 = 46 kJ/mol

C=CCCN=C + Cl -> C=NCl + C=CCC; broken N-C in C=CCCN=C 309, Cl-H in Cl 431; formed N-Cl in C=NCl 220, C-H in C=CCC 425; ΔH 740 - 645 = 95 kJ/mol